Bond strengths of CC(=O)Sc1cccc(Cl)c1, calculated (isolated molecules, 298.15 K, from a machine-learned potential, ±0.5 kcal/mol):

| bond | radicals formed | bond dissociation enthalpy (kcal/mol) |
| --- | --- | --- |
| C-C | [CH3] + O=[C]Sc1cccc(Cl)c1 | 82.8 |
| C-S | C[C]=O + [S]c1cccc(Cl)c1 | 67.1 |
| C-S | CC(=O)[S] + Clc1c[c]ccc1 | 88.0 |
| C-Cl | CC(=O)Sc1c[c]ccc1 + [Cl] | 96.6 |
| C-H | [CH2]C(=O)Sc1cccc(Cl)c1 + [H] | 97.2 |
| C-H | CC(=O)Sc1[c]ccc(Cl)c1 + [H] | 114.3 |
| C-H | CC(=O)Sc1c[c]cc(Cl)c1 + [H] | 113.1 |
| C-H | CC(=O)Sc1cc[c]c(Cl)c1 + [H] | 114.7 |
| C-H | CC(=O)Sc1[c]c(Cl)ccc1 + [H] | 115.3 |